Computed vibrations (isolated molecules, harmonic)

C=Cc1ccccc1C(=O)c1ccccc1C(=O)OC, C17H14O3

Vibrational wavenumbers, cm⁻¹: 29, 36, 54, 73, 101, 105, 117, 125, 150, 163, 208, 225, 250, 274, 287, 306, 347, 373, 407, 419, 428, 469, 496, 541, 582, 594, 645, 654, 675, 701, 727, 738, 780, 786, 800, 811, 816, 844, 899, 907, 932, 949, 976, 984, 998, 1004, 1012, 1014, 1043, 1061, 1079, 1106, 1124, 1154, 1177, 1180, 1184, 1186, 1225, 1227, 1267, 1303, 1310, 1326, 1330, 1332, 1339, 1454, 1474, 1480, 1485, 1493, 1503, 1516, 1520, 1612, 1618, 1643, 1646, 1677, 1724, 1782, 3062, 3148, 3152, 3180, 3182, 3188, 3188, 3190, 3198, 3198, 3206, 3211, 3213, 3245
Zero-point energy: 700 kJ/mol
Entropy at 298.15 K (vibrations below 60 cm^-1 counted as 60): 564.0 J/(mol K)
Rotational constants (GHz): 0.569, 0.279, 0.257

C=Cc1ccccc1C(C)(F)F, C10H10F2

Vibrational wavenumbers, cm⁻¹: 71, 101, 112, 174, 213, 241, 263, 304, 331, 358, 404, 456, 474, 545, 580, 590, 617, 667, 719, 776, 787, 811, 898, 940, 943, 961, 978, 1006, 1032, 1046, 1077, 1091, 1140, 1181, 1181, 1216, 1228, 1301, 1319, 1328, 1338, 1422, 1452, 1485, 1491, 1497, 1523, 1618, 1652, 1676, 3065, 3149, 3154, 3164, 3185, 3196, 3200, 3208, 3225, 3243
Zero-point energy: 457 kJ/mol
Entropy at 298.15 K (vibrations below 60 cm^-1 counted as 60): 423.9 J/(mol K)
Rotational constants (GHz): 1.215, 0.911, 0.585

C=Cc1ccccc1[C@@H](O)c1nnnn1B(O)O, C10H11BN4O3

Vibrational wavenumbers, cm⁻¹: 24, 42, 52, 75, 107, 128, 146, 153, 169, 228, 253, 275, 293, 318, 354, 365, 386, 419, 487, 510, 535, 567, 582, 618, 626, 630, 657, 667, 715, 725, 764, 775, 788, 851, 883, 896, 943, 969, 1002, 1003, 1022, 1030, 1044, 1047, 1070, 1082, 1111, 1119, 1125, 1177, 1178, 1207, 1236, 1279, 1310, 1312, 1328, 1343, 1354, 1394, 1428, 1451, 1488, 1491, 1517, 1525, 1552, 1618, 1652, 1676, 3018, 3145, 3178, 3184, 3186, 3196, 3208, 3242, 3747, 3817, 3869
Zero-point energy: 574 kJ/mol
Entropy at 298.15 K (vibrations below 60 cm^-1 counted as 60): 530.3 J/(mol K)
Rotational constants (GHz): 0.601, 0.382, 0.333